Proton affinities, computed (isolated molecules, 298.15 K, machine-learned potential, ±2 kJ/mol)

**CCc1ccc(N)cn1**

ion formed	atom	proton affinity (kJ/mol)
CCc1ccc(N)c[nH+]1	N	972
CCc1ccc([NH3+])cn1	N	866

**CCc1ccc(O)cn1**

ion formed	atom	proton affinity (kJ/mol)
CCc1ccc(O)c[nH+]1	N	950
CCc1ccc([OH2+])cn1	O	729

**CCc1ccc(O)nc1**

ion formed	atom	proton affinity (kJ/mol)
CCc1ccc(O)[nH+]c1	N	929
CCc1ccc([OH2+])nc1	O	750

**CCc1ccc(S)nc1**

ion formed	atom	proton affinity (kJ/mol)
CCc1ccc(S)[nH+]c1	N	936
CCc1ccc([SH2+])nc1	S	796

**COc1ccc(C)cn1**

ion formed	atom	proton affinity (kJ/mol)
COc1ccc(C)c[nH+]1	N	946
C[OH+]c1ccc(C)cn1	O	790

**COc1ccc(F)nc1**

ion formed	atom	proton affinity (kJ/mol)
COc1ccc(F)[nH+]c1	N	898
C[OH+]c1ccc(F)nc1	O	743

**COc1ccc(O)cn1**

ion formed	atom	proton affinity (kJ/mol)
COc1ccc(O)c[nH+]1	N	932
C[OH+]c1ccc(O)cn1	O	787
COc1ccc([OH2+])cn1	O	737

**CSc1ccc(C)cn1**

ion formed	atom	proton affinity (kJ/mol)
CSc1ccc(C)c[nH+]1	N	947
C[SH+]c1ccc(C)cn1	S	845

**CSc1ccc(C)nc1**

ion formed	atom	proton affinity (kJ/mol)
C[SH+]c1ccc(C)nc1	S	829

**CSc1ccc(F)cn1**

ion formed	atom	proton affinity (kJ/mol)
CSc1ccc(F)c[nH+]1	N	911
C[SH+]c1ccc(F)cn1	S	823

**CSc1ccc(N)cn1**

ion formed	atom	proton affinity (kJ/mol)
CSc1ccc(N)c[nH+]1	N	955
CSc1ccc([NH3+])cn1	N	869
C[SH+]c1ccc(N)cn1	S	868